Reaction enthalpies from bond strengths (computed, gas phase, 298.15 K, bond dissociation enthalpies in kJ/mol, machine-learned potential, ±2 kJ/mol):

CSC1CCCC(C(=O)O)C1 + methane (C) -> CSC1CCCC(C(C)=O)C1 + water (O)
Broken: C-O in CSC1CCCC(C(=O)O)C1 456.7, C-H in methane (C) 438.0
Formed: C-C in CSC1CCCC(C(C)=O)C1 350.4, O-H in water (O) 496.4
ΔH = 894.7 - 846.8 = 47.9 kJ/mol